**Conformers (computed, gas phase, atoms numbered as in the SMILES, hydrogens last, machine-learned potential, ±0.004 eV)**

CC(=O)NCO/C=C\[N+](=O)[O-]

conformer	shape	energy above the lowest (eV)
1	C1-C2-N4-C5 -175°; C2-N4-C5-O6 91°; N4-C5-O6-C7 -80°; C5-O6-C7-C8 174°; C7-C8-N9-O10 -178°	0.000
2	C1-C2-N4-C5 179°; C2-N4-C5-O6 -93°; N4-C5-O6-C7 79°; C5-O6-C7-C8 -175°; C7-C8-N9-O10 -178°	0.000
3	C1-C2-N4-C5 178°; C2-N4-C5-O6 -94°; N4-C5-O6-C7 76°; C5-O6-C7-C8 -174°; C7-C8-N9-O10 -178°	0.001
4	C1-C2-N4-C5 179°; C2-N4-C5-O6 -95°; N4-C5-O6-C7 76°; C5-O6-C7-C8 -175°; C7-C8-N9-O10 1°	0.002

19
CC(=O)NCO/C=C\[N+](=O)[O-] conformer 1, 0.000 eV
C 1.457 2.624 -0.865
C 0.256 1.718 -0.879
O -0.149 1.172 -1.888
N -0.352 1.535 0.337
C -1.436 0.625 0.505
O -1.009 -0.687 0.878
C -0.569 -1.443 -0.133
C -0.018 -2.658 -0.015
N 0.224 -3.344 1.223
O 0.768 -4.442 1.129
O -0.110 -2.817 2.276
H 1.414 3.358 -0.063
H 1.528 3.126 -1.824
H 2.349 2.014 -0.730
H 0.083 1.920 1.156
H -1.998 0.586 -0.425
H -2.065 0.950 1.326
H -0.670 -1.026 -1.129
H 0.297 -3.213 -0.879

19
CC(=O)NCO/C=C\[N+](=O)[O-] conformer 2, 0.000 eV
C 3.066 0.189 -0.749
C 1.834 -0.559 -0.313
O 1.359 -1.471 -0.963
N 1.295 -0.166 0.884
C 0.121 -0.777 1.414
O -1.076 -0.083 1.057
C -1.511 -0.319 -0.185
C -2.548 0.288 -0.776
N -3.356 1.317 -0.183
O -4.289 1.727 -0.869
O -3.081 1.723 0.938
H 3.923 -0.474 -0.648
H 2.961 0.443 -1.800
H 3.245 1.091 -0.169
H 1.657 0.655 1.334
H 0.142 -0.740 2.497
H 0.080 -1.804 1.059
H -0.969 -1.068 -0.753
H -2.853 0.026 -1.772

19
CC(=O)NCO/C=C\[N+](=O)[O-] conformer 3, 0.001 eV
C -1.073 1.355 2.627
C -1.168 0.329 1.530
O -1.123 -0.867 1.749
N -1.312 0.829 0.262
C -1.373 -0.023 -0.880
O -0.103 -0.206 -1.507
C 0.719 -1.045 -0.868
C 1.993 -1.290 -1.199
N 2.702 -0.673 -2.286
O 3.855 -1.057 -2.459
O 2.140 0.179 -2.961
H -0.079 1.299 3.065
H -1.793 1.099 3.400
H -1.256 2.369 2.280
H -1.251 1.821 0.122
H -1.991 0.429 -1.647
H -1.779 -0.982 -0.565
H 0.308 -1.567 -0.011
H 2.585 -2.000 -0.652

19
CC(=O)NCO/C=C\[N+](=O)[O-] conformer 4, 0.002 eV
C -1.651 -0.263 -2.678
C -1.415 -0.579 -1.225
O -2.213 -0.317 -0.346
N -0.227 -1.213 -0.961
C 0.163 -1.567 0.363
O 0.997 -0.584 0.981
C 0.352 0.507 1.405
C 0.925 1.599 1.928
N 2.337 1.791 2.103
O 3.111 0.915 1.741
O 2.673 2.854 2.618
H -0.805 0.280 -3.098
H -2.550 0.337 -2.764
H -1.777 -1.186 -3.242
H 0.442 -1.315 -1.703
H -0.737 -1.719 0.954
H 0.772 -2.463 0.344
H -0.730 0.496 1.315
H 0.335 2.430 2.267

CC(=O)NCO/C=C\c1ccc(Cl)cc1

conformer	shape	energy above the lowest (eV)
1	C1-C2-N4-C5 174°; C2-N4-C5-O6 -97°; N4-C5-O6-C7 71°; C5-O6-C7-C8 -171°; C7-C8-C9-C10 -4°	0.000
2	C1-C2-N4-C5 -169°; C2-N4-C5-O6 74°; N4-C5-O6-C7 71°; C5-O6-C7-C8 -144°; C7-C8-C9-C10 6°	0.070
3	C1-C2-N4-C5 169°; C2-N4-C5-O6 -85°; N4-C5-O6-C7 -174°; C5-O6-C7-C8 -175°; C7-C8-C9-C10 -173°	0.112
4	C1-C2-N4-C5 16°; C2-N4-C5-O6 72°; N4-C5-O6-C7 174°; C5-O6-C7-C8 162°; C7-C8-C9-C10 7°	0.149

CC(=O)O/C=C\OCC(=O)O

conformer	shape	energy above the lowest (eV)
1	C1-C2-O4-C5 180°; C2-O4-C5-C6 -166°; C5-C6-O7-C8 -28°; C6-O7-C8-C9 90°; O7-C8-C9-O10 -169°	0.000
2	C1-C2-O4-C5 176°; C2-O4-C5-C6 -179°; C5-C6-O7-C8 126°; C6-O7-C8-C9 -90°; O7-C8-C9-O10 175°	0.012
3	C1-C2-O4-C5 179°; C2-O4-C5-C6 179°; C5-C6-O7-C8 -157°; C6-O7-C8-C9 -72°; O7-C8-C9-O10 7°	0.034
4	C1-C2-O4-C5 180°; C2-O4-C5-C6 -178°; C5-C6-O7-C8 172°; C6-O7-C8-C9 177°; O7-C8-C9-O10 179°	0.044
5	C1-C2-O4-C5 180°; C2-O4-C5-C6 -179°; C5-C6-O7-C8 1°; C6-O7-C8-C9 179°; O7-C8-C9-O10 -180°	0.068

19
CC(=O)O/C=C\OCC(=O)O conformer 1, 0.000 eV
C -1.701 0.588 -2.003
C -1.663 -0.566 -1.056
O -2.498 -1.411 -0.905
O -0.489 -0.548 -0.349
C -0.300 -1.551 0.574
C 0.660 -1.481 1.494
O 1.568 -0.477 1.712
C 1.952 0.326 0.602
C 1.067 1.546 0.414
O 1.110 2.223 -0.573
O 0.267 1.837 1.449
H -1.446 1.508 -1.480
H -2.685 0.652 -2.452
H -0.948 0.439 -2.775
H -0.969 -2.394 0.518
H 0.762 -2.280 2.211
H 2.959 0.678 0.819
H 1.960 -0.244 -0.322
H 0.394 1.154 2.122

19
CC(=O)O/C=C\OCC(=O)O conformer 2, 0.012 eV
C 2.230 -1.114 1.961
C 0.751 -1.316 1.908
O 0.118 -2.164 2.467
O 0.177 -0.371 1.095
C -1.177 -0.485 0.870
C -1.768 0.397 0.071
O -1.074 1.463 -0.441
C -1.127 1.570 -1.854
C 0.009 0.818 -2.538
O 0.065 0.721 -3.730
O 0.941 0.310 -1.726
H 2.650 -1.296 0.973
H 2.660 -1.803 2.678
H 2.456 -0.086 2.234
H -1.688 -1.296 1.360
H -2.822 0.332 -0.162
H -1.025 2.623 -2.106
H -2.071 1.202 -2.254
H 0.693 0.494 -0.806

19
CC(=O)O/C=C\OCC(=O)O conformer 3, 0.034 eV
C -1.431 -2.841 -2.373
C -0.673 -1.559 -2.516
O -0.293 -1.072 -3.545
O -0.452 -1.007 -1.293
C 0.263 0.170 -1.269
C 0.496 0.783 -0.113
O 0.068 0.265 1.074
C -0.079 1.207 2.099
C 1.243 1.713 2.636
O 2.328 1.465 2.193
O 1.029 2.512 3.700
H -0.795 -3.579 -1.888
H -2.303 -2.690 -1.741
H -1.725 -3.197 -3.354
H 0.628 0.540 -2.212
H 1.083 1.689 -0.087
H -0.673 2.069 1.781
H -0.612 0.718 2.912
H 1.896 2.815 3.997

19
CC(=O)O/C=C\OCC(=O)O conformer 4, 0.044 eV
C 2.209 1.711 -2.242
C 1.288 0.549 -2.441
O 1.084 -0.032 -3.470
O 0.683 0.222 -1.262
C -0.200 -0.833 -1.302
C -0.864 -1.178 -0.204
O -0.688 -0.522 0.979
C -1.599 -0.884 2.000
C -1.248 -0.127 3.268
O -1.889 -0.260 4.270
O -0.188 0.683 3.184
H 2.963 1.456 -1.501
H 2.678 1.962 -3.185
H 1.645 2.560 -1.862
H -0.312 -1.347 -2.241
H -1.556 -2.007 -0.216
H -2.623 -0.628 1.724
H -1.545 -1.952 2.217
H 0.160 0.627 2.283

CC(=O)O/C=C/OCOC(C)=O

conformer	shape	energy above the lowest (eV)
1	C1-C2-O4-C5 -179°; C2-O4-C5-C6 -178°; C5-C6-O7-C8 -12°; C6-O7-C8-O9 72°; O7-C8-O9-C10 84°	0.000
2	C1-C2-O4-C5 -180°; C2-O4-C5-C6 -170°; C5-C6-O7-C8 11°; C6-O7-C8-O9 -73°; O7-C8-O9-C10 179°	0.038
3	C1-C2-O4-C5 -179°; C2-O4-C5-C6 179°; C5-C6-O7-C8 171°; C6-O7-C8-O9 69°; O7-C8-O9-C10 84°	0.051
4	C1-C2-O4-C5 -178°; C2-O4-C5-C6 -173°; C5-C6-O7-C8 1°; C6-O7-C8-O9 -180°; O7-C8-O9-C10 -84°	0.063
5	C1-C2-O4-C5 180°; C2-O4-C5-C6 178°; C5-C6-O7-C8 154°; C6-O7-C8-O9 72°; O7-C8-O9-C10 178°	0.086

CC(=O)O/C=C\OCOC(C)=O

conformer	shape	energy above the lowest (eV)
1	C1-C2-O4-C5 180°; C2-O4-C5-C6 -180°; C5-C6-O7-C8 -173°; C6-O7-C8-O9 69°; O7-C8-O9-C10 84°	0.000
2	C1-C2-O4-C5 178°; C2-O4-C5-C6 171°; C5-C6-O7-C8 -2°; C6-O7-C8-O9 75°; O7-C8-O9-C10 -153°	0.012
3	C1-C2-O4-C5 -178°; C2-O4-C5-C6 117°; C5-C6-O7-C8 -5°; C6-O7-C8-O9 -61°; O7-C8-O9-C10 -77°	0.034
4	C1-C2-O4-C5 -180°; C2-O4-C5-C6 -176°; C5-C6-O7-C8 -176°; C6-O7-C8-O9 74°; O7-C8-O9-C10 177°	0.040
5	C1-C2-O4-C5 175°; C2-O4-C5-C6 -60°; C5-C6-O7-C8 130°; C6-O7-C8-O9 68°; O7-C8-O9-C10 85°	0.077

CC(=O)O/C=C/OCOc1ccccc1

conformer	shape	energy above the lowest (eV)
1	C1-C2-O4-C5 -179°; C2-O4-C5-C6 -177°; C5-C6-O7-C8 -11°; C6-O7-C8-O9 69°; O7-C8-O9-C10 74°	0.000
2	C1-C2-O4-C5 179°; C2-O4-C5-C6 177°; C5-C6-O7-C8 -170°; C6-O7-C8-O9 65°; O7-C8-O9-C10 75°	0.032
3	C1-C2-O4-C5 179°; C2-O4-C5-C6 177°; C5-C6-O7-C8 0°; C6-O7-C8-O9 -178°; O7-C8-O9-C10 -79°	0.074
4	C1-C2-O4-C5 -178°; C2-O4-C5-C6 -170°; C5-C6-O7-C8 -11°; C6-O7-C8-O9 75°; O7-C8-O9-C10 -178°	0.111